## Calculated reaction energies (isolated molecules, 298.15 K, ±0.3 to 0.6 kcal/mol)

reaction,heat of reaction (kcal/mol)
CNC(=O)C(N)CF + C → CF + CNC(=O)C(C)N,5.8
CNC(=O)C(N)CF + C → CCF + CNC(=O)CN,5.0
CNC(=O)C(N)CF + ClCl → CNC(=O)C(N)(Cl)CF + Cl,-29.5
CNC(=O)C(N)CF + ClCl → NC(CF)C(=O)NCCl + Cl,-29.7
CNC(=O)C(N)CF + O → CN + NC(CF)C(=O)O,9.3
FCC1CCC1F + ClCl → FCC1CCC1(F)Cl + Cl,-30.9
FCC1CCC1F + [H][H] → CCC(F)CCF,-34.1
FCC1CCC1F + [H][H] → CC(F)C(C)CF,-34.8
FCC1CCC1F + ClCl → FCC1C(F)CC1Cl + Cl,-30.5
FCC1CCC1F + C → CC1CCC1F + CF,5.8
CC(=O)COCC1CC1 + NO → CC(COCC1CC1)=NO + O,-11.6
CC(=O)COCC1CC1 + CN → CN=C(C)COCC1CC1 + O,-0.9
CC(=O)COCC1CC1 + C → CC=O + CCOCC1CC1,7.4
CC(=O)COCC1CC1 + C → CC(C)=O + COCC1CC1,3.5
CC(=O)COCC1CC1 + C#N → CC(O)(C#N)COCC1CC1,-13.4
CC(=O)COCC1CC1 + [H][H] → CC(=O)COCC(C)C,-38.3
CC(=O)COCC1CC1 + ClCl → O=C(CCl)COCC1CC1 + Cl,-24.6
CC(=O)COCC1CC1 + O → CC(O)(O)COCC1CC1,-7.2
CC(=O)c1nsnc1S + CO → COC(C)(O)c1nsnc1S,-7.8
CC(=O)c1nsnc1S + C → CC + O=Cc1nsnc1S,10.6
CC(=O)c1nsnc1S + NO → CC(=NO)c1nsnc1S + O,-11.2
CC(=O)c1nsnc1S + O → CC(O)(O)c1nsnc1S,-2.3
CC(=O)c1nsnc1S + ClCl → O=C(CCl)c1nsnc1S + Cl,-23.3
CC(=O)c1nsnc1S + CN → CN=C(C)c1nsnc1S + O,-3.0
CC(=O)c1nsnc1S + C#N → CC(O)(C#N)c1nsnc1S,-5.6
CC(=O)c1nsnc1S + [H][H] → CC(O)c1nsnc1S,-12.6
OB(O)C1CCCSC1 + ClCl → OB(O)C1CSCCC1Cl + Cl,-32.8
OB(O)C1CCCSC1 + OO → O=S1CCCC(B(O)O)C1 + O,-53.8
OB(O)C1CCCSC1 + ClCl → OB(O)C1CCCSC1Cl + Cl,-29.0
N#CC1CCCCC1S + C → C#N + CC1CCCCC1S,9.5
N#CC1CCCCC1S + ClCl → N#CC1CCC(Cl)CC1S + Cl,-30.8
N#CC1CCCCC1S + ClCl → N#CC1C(S)CCCC1Cl + Cl,-28.8
N#CC1CCCCC1S + O → NC(=O)C1CCCCC1S,-18.0
[SiH3]CC1CO1 + O → OCC(O)C[SiH3],-22.6
[SiH3]CC1CO1 + C → CC1CO1 + C[SiH3],0.1
[SiH3]CC1CO1 + ClCl → [SiH3]CC1(Cl)CO1 + Cl,-31.6
[SiH3]CC1CO1 + ClCl → [SiH3]CC1OC1Cl + Cl,-31.0
CC=CC(=O)CSC + OO → CC=CC(=O)CS(C)=O + O,-52.1
CC=CC(=O)CSC + C → CC=CC(C)=O + CSC,3.2
CC=CC(=O)CSC + O → CCC(O)C(=O)CSC,-8.8
CC=CC(=O)CSC + Br → CSCC(=O)CC(C)Br,-16.0
CC=CC(=O)CSC + [H][H] → CCCC(=O)CSC,-27.1
CC=CC(=O)CSC + BrBr → CSCC(=O)C(Br)C(C)Br,-26.3
CC=CC(=O)CSC + NO → CC=CC(CSC)=NO + O,-11.2
CC=CC(=O)CSC + CO → CC=CC(O)(CSC)OC,-5.6
COCC=NC(C)=O + ClCl → COCC=NC(=O)CCl + Cl,-24.3
COCC=NC(C)=O + ClCl → COC(Cl)C=NC(C)=O + Cl,-32.5
COCC=NC(C)=O + C → CC=NC(C)=O + COC,2.5
COCC=NC(C)=O + C → CC + COCC=NC=O,10.5
COCC=NC(C)=O + [H][H] → COCCNC(C)=O,-35.8
NCO + ClCl → NC(O)Cl + Cl,-34.9
NCO → NC=O + [H][H],2.4
CS(=O)(=O)C=CC(=O)O → C=CS(C)(=O)=O + O=C=O,-7.3
CS(=O)(=O)C=CC(=O)O + O → CS(=O)(=O)C(O)CC(=O)O,-15.9
CS(=O)(=O)C=CC(=O)O + BrBr → CS(=O)(=O)C(Br)C(Br)C(=O)O,-20.1
CS(=O)(=O)C=CC(=O)O + Cl → CS(=O)(=O)C(Cl)CC(=O)O,-15.1
CS(=O)(=O)C=CC(=O)O + Br → CS(=O)(=O)CC(Br)C(=O)O,-16.8
CS(=O)(=O)C=CC(=O)O + O → CS(=O)(=O)CC(O)C(=O)O,-15.0
CS(=O)(=O)C=CC(=O)O + [H][H] → CS(=O)(=O)CCC(=O)O,-34.0
CS(=O)(=O)C=CC(=O)O + C → C=CS(C)(=O)=O + CC(=O)O,1.8
O=Cc1nnno1 + C → C=O + Cc1nnno1,-0.6
O=Cc1nnno1 + CO → COC(O)c1nnno1,-15.2
O=Cc1nnno1 + NO → ON=Cc1nnno1 + O,-17.9
O=Cc1nnno1 + OO → O=C(O)c1nnno1 + O,-84.6
O=Cc1nnno1 + O → OC(O)c1nnno1,-9.9
O=Cc1nnno1 + [H][H] → OCc1nnno1,-23.7
O=Cc1nnno1 + C#N → N#CC(O)c1nnno1,-12.4